Distorted molecules, calculated positions (Å), relaxed positions (Å), forces (eV/Å, ±0.009) and work on the way back, half of force times distance (eV). Atoms in the order of the SMILES, hydrogens last

C=CCC/C(O)=C/OC

atom	x (Å)	y (Å)	z (Å)	x0 (Å)	y0 (Å)	z0 (Å)	Fx (eV/Å)	Fy (eV/Å)	Fz (eV/Å)	work (eV)
C1	2.914	1.577	-1.072	2.891	1.601	-1.046	-1.779	0.165	1.228	0.038
C2	1.627	1.546	-0.620	1.632	1.524	-0.615	2.041	-0.426	-0.419	0.009
C3	0.463	1.545	-1.527	0.433	1.540	-1.509	-1.093	-0.757	0.598	0.024
C4	-0.367	0.202	-1.439	-0.369	0.232	-1.438	-0.199	2.084	0.134	0.032
C5	-0.934	-0.029	-0.089	-0.924	-0.032	-0.084	-0.590	1.628	-0.752	-0.007
O6	-1.840	0.968	0.339	-1.803	0.919	0.347	0.936	-1.902	0.532	0.066
C7	-0.598	-1.055	0.658	-0.593	-1.067	0.691	0.516	-1.628	1.761	0.040
O8	-1.133	-1.129	1.958	-1.116	-1.140	1.962	0.193	-0.598	-0.540	0.004
C9	-1.469	-2.479	2.348	-1.450	-2.463	2.346	2.186	1.035	-0.391	0.029
H10	3.085	1.676	-2.125	3.117	1.696	-2.101	0.356	0.003	-0.322	0.002
H11	3.726	1.577	-0.354	3.724	1.577	-0.359	0.078	-0.058	-0.317	0.001
H12	1.453	1.421	0.446	1.442	1.425	0.447	-0.082	0.141	-0.108	0.001
H13	0.757	1.724	-2.546	0.746	1.712	-2.539	0.177	0.000	-0.433	-0.002
H14	-0.205	2.338	-1.222	-0.226	2.362	-1.225	-0.282	0.309	-0.049	0.007
H15	0.266	-0.584	-1.735	0.267	-0.607	-1.725	0.669	-1.159	-0.231	0.013
H16	-1.196	0.274	-2.135	-1.196	0.284	-2.149	-0.106	0.006	-0.249	0.002
H17	-2.074	0.630	1.233	-2.082	0.660	1.233	-0.054	0.578	-0.644	0.009
H18	0.175	-1.826	0.398	0.116	-1.827	0.392	-0.954	0.920	0.122	0.027
H19	-1.792	-2.442	3.344	-1.784	-2.420	3.377	-0.421	0.176	1.346	0.022
H20	-0.580	-3.126	2.291	-0.578	-3.116	2.275	-0.229	0.199	-0.070	0.001
H21	-2.225	-2.853	1.743	-2.247	-2.861	1.715	-1.362	-0.717	-1.193	0.035

Sum of the work: 0.351 eV. Energy above the relaxed shape: 0.349 eV

C=C[C@@H](N/C=C\[S@@](C)=O)C(C)(C)C

atom	x (Å)	y (Å)	z (Å)	x0 (Å)	y0 (Å)	z0 (Å)	Fx (eV/Å)	Fy (eV/Å)	Fz (eV/Å)	work (eV)
C1	-1.713	-2.812	0.201	-1.713	-2.812	0.201	-0.152	0.414	0.080	0.000
C2	-0.769	-1.966	-0.205	-0.769	-1.966	-0.205	1.595	-1.379	-0.825	0.000
C3	-0.681	-0.520	-0.171	-0.874	-0.474	-0.074	-7.375	1.796	3.621	0.929
N4	0.227	0.006	0.754	0.227	0.006	0.754	2.032	0.618	0.291	0.000
C5	0.300	-0.354	2.063	0.300	-0.354	2.063	-0.077	-0.290	-0.215	0.000
C6	1.055	0.253	3.006	1.055	0.253	3.006	-0.053	0.057	-0.027	0.000
S7	1.981	1.708	2.681	1.981	1.708	2.681	0.040	0.003	-0.013	0.000
C8	3.460	0.925	2.015	3.460	0.925	2.015	0.010	0.028	0.000	0.000
O9	1.360	2.413	1.514	1.360	2.413	1.514	-0.020	-0.019	-0.002	0.000
C10	-0.869	0.271	-1.429	-0.869	0.271	-1.429	1.205	0.072	-1.141	0.000
C11	0.455	0.090	-2.170	0.455	0.090	-2.170	0.136	0.336	-0.796	0.000
C12	-1.117	1.762	-1.182	-1.117	1.762	-1.182	0.020	-0.136	0.225	0.000
C13	-2.009	-0.272	-2.288	-2.009	-0.272	-2.288	0.016	-0.106	0.196	0.000
H14	-1.599	-3.881	0.094	-1.599	-3.881	0.094	0.074	0.049	-0.038	0.000
H15	-2.633	-2.451	0.646	-2.633	-2.451	0.646	0.014	0.049	-0.006	0.000
H16	0.152	-2.346	-0.633	0.152	-2.346	-0.633	0.081	-0.754	-0.040	0.000
H17	-1.838	-0.245	0.401	-1.838	-0.245	0.401	2.155	-0.655	-1.305	0.000
H18	0.556	0.952	0.587	0.556	0.952	0.587	0.126	-0.014	0.014	0.000
H19	-0.294	-1.217	2.344	-0.294	-1.217	2.344	0.005	-0.002	-0.023	0.000
H20	1.046	-0.086	4.031	1.046	-0.086	4.031	-0.049	0.027	-0.018	0.000
H21	4.126	1.722	1.691	4.126	1.722	1.691	-0.011	-0.016	0.002	0.000
H22	3.168	0.297	1.176	3.168	0.297	1.176	-0.001	-0.006	-0.006	0.000
H23	3.926	0.333	2.800	3.926	0.333	2.800	0.001	-0.001	0.003	0.000
H24	0.649	-0.960	-2.394	0.649	-0.960	-2.394	-0.032	0.017	0.011	0.000
H25	0.418	0.629	-3.116	0.418	0.629	-3.116	0.137	0.000	-0.099	0.000
H26	1.295	0.478	-1.596	1.295	0.478	-1.596	-0.003	0.022	0.022	0.000
H27	-1.187	2.283	-2.137	-1.187	2.283	-2.137	0.026	-0.070	-0.011	0.000
H28	-0.322	2.238	-0.607	-0.322	2.238	-0.607	-0.001	0.014	-0.002	0.000
H29	-2.056	1.912	-0.648	-2.056	1.912	-0.648	0.011	-0.040	0.034	0.000
H30	-2.081	0.302	-3.213	-2.081	0.302	-3.213	0.065	0.005	0.048	0.000
H31	-1.853	-1.318	-2.546	-1.853	-1.318	-2.546	-0.007	-0.013	-0.013	0.000
H32	-2.964	-0.192	-1.766	-2.964	-0.192	-1.766	0.031	-0.008	0.036	0.000

Sum of the work: 0.929 eV. Energy above the relaxed shape: 1.061 eV

CN(C=O)CC1CC1

atom	x (Å)	y (Å)	z (Å)	x0 (Å)	y0 (Å)	z0 (Å)	Fx (eV/Å)	Fy (eV/Å)	Fz (eV/Å)	work (eV)
C1	1.066	1.864	0.947	0.873	1.945	0.876	-12.361	5.277	-2.145	1.483
N2	0.131	0.866	0.977	0.252	0.666	1.117	2.207	-6.777	-0.211	0.796
C3	-0.835	0.599	1.978	-0.794	0.536	1.966	8.325	16.339	-3.621	-0.322
O4	-1.182	-0.395	2.169	-1.414	-0.490	2.168	-7.244	-14.724	4.008	1.538
C5	0.789	-0.373	0.347	0.694	-0.476	0.335	-7.696	-2.081	1.674	0.463
C6	0.427	-0.515	-1.072	0.210	-0.441	-1.089	-3.949	2.861	-4.543	0.573
C7	-1.392	-0.717	-1.426	-1.209	-0.843	-1.364	6.688	-7.048	9.863	1.362
C8	-0.200	-1.642	-1.823	-0.079	-1.748	-1.771	0.306	-2.511	0.648	0.168
H9	0.686	2.225	-0.051	0.692	2.291	-0.142	1.673	1.125	0.150	0.035
H10	1.977	1.974	0.931	1.950	1.881	1.035	9.564	-0.805	0.882	-0.046
H11	0.535	2.611	1.568	0.465	2.680	1.567	1.094	0.595	0.220	-0.018
H12	-0.953	1.676	2.412	-1.031	1.478	2.482	-0.960	-1.470	0.313	0.194
H13	0.128	-1.256	0.980	0.303	-1.363	0.830	2.246	1.831	-1.918	0.242
H14	1.773	-0.564	0.446	1.786	-0.511	0.371	3.452	0.255	1.153	-0.014
H15	0.543	0.329	-1.849	0.625	0.340	-1.712	0.736	-0.836	1.830	0.151
H16	-1.775	-0.339	-2.173	-1.741	-0.323	-2.146	-3.935	4.246	-6.772	-0.124
H17	-1.916	-1.223	-0.514	-1.804	-1.134	-0.511	0.597	1.715	-1.907	0.107
H18	-0.136	-1.785	-2.961	0.154	-1.835	-2.820	0.680	0.372	1.924	0.225
H19	0.075	-2.622	-1.214	0.071	-2.650	-1.194	-1.425	1.634	-1.547	-0.035

Sum of the work: 6.777 eV. Energy above the relaxed shape: 7.073 eV

CC(=O)NC/C(=N/O)c1ccc([N+](=O)[O-])cc1

atom	x (Å)	y (Å)	z (Å)	x0 (Å)	y0 (Å)	z0 (Å)	Fx (eV/Å)	Fy (eV/Å)	Fz (eV/Å)	work (eV)
C1	-3.221	0.056	1.843	-3.155	0.046	1.850	3.067	0.747	-0.255	0.097
C2	-2.531	-0.905	0.886	-2.430	-0.880	0.909	0.228	-2.729	-4.410	-0.073
O3	-2.937	-1.308	-0.396	-2.832	-1.100	-0.221	2.048	2.502	7.059	0.985
N4	-1.328	-1.371	1.440	-1.287	-1.436	1.400	-0.723	0.453	-0.419	-0.021
C5	-0.409	-2.263	0.535	-0.452	-2.310	0.608	-7.153	-2.314	3.703	0.343
C6	0.843	-1.826	0.335	0.898	-1.706	0.312	1.009	9.459	-6.214	0.667
N7	1.770	-2.424	0.767	1.879	-2.461	0.652	7.949	-4.458	2.666	0.362
O8	3.122	-1.905	0.381	3.130	-1.936	0.323	-2.619	0.759	-0.156	-0.018
C9	1.035	-0.409	-0.504	0.967	-0.368	-0.320	0.743	-2.964	3.714	0.256
C10	0.028	0.065	-1.238	-0.005	-0.009	-1.258	-4.266	-8.014	-0.547	0.372
C11	-0.049	1.267	-1.705	0.011	1.247	-1.849	-3.282	3.004	-5.639	0.278
C12	0.927	2.120	-1.448	1.001	2.140	-1.477	4.395	-0.452	3.938	0.101
N13	0.961	3.341	-2.023	1.025	3.473	-2.095	-0.034	7.301	-4.952	0.659
O14	0.125	3.724	-2.954	0.142	3.743	-2.894	1.103	-2.255	2.593	0.066
O15	1.884	4.174	-1.790	1.929	4.230	-1.769	-0.889	-2.042	0.833	-0.068
C16	2.023	1.808	-0.519	1.967	1.825	-0.534	-6.132	-6.005	-2.694	0.141
C17	2.023	0.433	-0.076	1.947	0.564	0.040	1.145	3.570	0.920	0.244
H18	-2.689	0.035	2.883	-2.782	-0.004	2.871	-1.120	0.346	-1.988	0.057
H19	-4.214	-0.157	1.924	-4.214	-0.199	1.835	-2.644	-0.753	0.395	-0.002
H20	-3.172	1.047	1.332	-3.041	1.064	1.480	0.216	-0.518	0.762	0.066
H21	-1.216	-1.143	2.518	-1.006	-1.213	2.337	0.304	-0.992	-3.393	0.374
H22	-1.038	-2.580	-0.295	-1.001	-2.501	-0.313	0.102	0.828	-0.345	0.038
H23	-0.306	-3.186	1.077	-0.290	-3.260	1.114	-0.078	-0.575	0.494	0.030
H24	3.733	-2.600	0.554	3.719	-2.643	0.593	0.139	-1.234	0.544	0.036
H25	-0.790	-0.830	-1.491	-0.797	-0.697	-1.518	1.738	2.976	0.388	0.187
H26	-0.719	1.540	-2.624	-0.731	1.536	-2.577	0.779	-0.418	2.314	0.051
H27	2.694	2.467	-0.308	2.713	2.556	-0.267	3.944	3.855	1.440	0.239
H28	2.672	0.182	0.765	2.694	0.302	0.773	0.031	-0.077	-0.750	-0.007

Sum of the work: 5.457 eV. Energy above the relaxed shape: 5.656 eV

FC(F)[C@@H]1[C@@H]2C=CC=C[C@@H]21

atom	x (Å)	y (Å)	z (Å)	x0 (Å)	y0 (Å)	z0 (Å)	Fx (eV/Å)	Fy (eV/Å)	Fz (eV/Å)	work (eV)
F1	2.000	0.883	2.013	1.953	0.768	1.969	0.634	0.151	2.606	-0.081
C2	1.607	0.826	0.772	1.531	0.802	0.674	-1.227	-3.022	-1.216	0.142
F3	2.323	1.677	0.092	2.326	1.704	0.031	1.648	1.464	-1.488	0.068
C4	0.215	1.204	0.624	0.118	1.256	0.620	-3.414	0.534	0.072	0.179
C5	-1.065	0.426	0.907	-1.020	0.291	0.810	10.051	-8.042	-5.818	1.051
C6	-0.757	-1.152	0.938	-0.794	-1.160	0.897	2.050	5.672	-8.293	0.109
C7	-0.236	-1.804	-0.186	-0.285	-1.869	-0.128	-1.247	-2.926	5.525	0.286
C8	-0.061	-1.201	-1.432	-0.039	-1.256	-1.420	3.990	-15.466	0.538	0.472
C9	-0.273	-0.063	-1.567	-0.310	0.045	-1.638	-2.856	15.593	-4.852	1.067
C10	-0.654	0.891	-0.559	-0.759	0.944	-0.563	-3.128	2.883	0.651	0.239
H11	1.754	-0.211	0.414	1.709	-0.175	0.236	0.344	0.477	-0.027	0.003
H12	-0.023	2.113	1.062	-0.020	2.234	1.059	0.403	2.233	0.273	0.135
H13	-1.836	0.774	1.273	-1.840	0.678	1.398	-7.023	3.524	3.958	0.092
H14	-1.083	-1.602	1.683	-1.087	-1.658	1.811	-2.527	-4.336	6.652	0.552
H15	-0.105	-2.971	0.000	-0.130	-2.933	-0.020	-0.120	2.626	-0.772	0.059
H16	0.310	-1.919	-2.186	0.292	-1.880	-2.237	-0.483	0.846	-0.018	0.021
H17	-0.278	0.406	-2.593	-0.238	0.456	-2.636	0.205	-0.503	1.042	-0.031
H18	-1.468	1.712	-0.980	-1.409	1.752	-0.864	2.702	-1.707	1.170	0.113

Sum of the work: 4.480 eV. Energy above the relaxed shape: 4.196 eV